Computed conformers of O=C(Nc1nccnn1)N[C@H]1CC[C@@H]2NCC[C@H]21 (gas phase, atoms numbered as in the SMILES, hydrogens last, ±0.1 kcal/mol)

conformer: shape | energy above the lowest (kcal/mol)
1: O1-C2-N3-C4 176°; C2-N3-C4-N5 -179°; O1-C2-N10-C11 -3°; C2-N10-C11-C12 160°; hydrogen bond N10-H···N9 1.93 Å | 0.00
2: O1-C2-N3-C4 178°; C2-N3-C4-N5 -179°; O1-C2-N10-C11 -1°; C2-N10-C11-C12 161°; hydrogen bond N10-H···N9 1.94 Å | 0.67
3: O1-C2-N3-C4 -178°; C2-N3-C4-N5 178°; O1-C2-N10-C11 1°; C2-N10-C11-C12 162°; hydrogen bond N10-H···N9 1.93 Å | 0.70
4: O1-C2-N3-C4 -180°; C2-N3-C4-N5 -1°; O1-C2-N10-C11 -1°; C2-N10-C11-C12 164°; hydrogen bond N10-H···N5 1.97 Å | 1.24